# Vibrations of CNC(=O)NCS, C3H8N2OS (computed, gas phase, harmonic)

Harmonic vibrations (cm^-1): 74, 82, 110, 158, 225, 291, 343, 355, 453, 528, 546, 681, 713, 775, 810, 932, 1062, 1070, 1154, 1181, 1187, 1258, 1300, 1335, 1458, 1464, 1493, 1502, 1527, 1571, 1765, 2706, 3041, 3103, 3123, 3163, 3173, 3598, 3638
Zero-point energy: 3.283 eV
Entropy at 298.15 K (vibrations below 60 cm^-1 counted as 60): 383.6 J/(mol K)
Rotational constants (GHz): 5.498, 1.053, 1.000